Bond strengths, calculated (isolated molecules, 298.15 K, from a machine-learned potential, ±0.02 eV)

CNc1cncnn1

{"bond": "C-N", "radicals_formed": "[CH3] + [NH]c1cncnn1", "bond_dissociation_enthalpy_ev": 3.414}
{"bond": "C-N", "radicals_formed": "C[NH] + [c]1cncnn1", "bond_dissociation_enthalpy_ev": 4.491}
{"bond": "C-H", "radicals_formed": "[CH2]Nc1cncnn1 + [H]", "bond_dissociation_enthalpy_ev": 4.012}
{"bond": "N-H", "radicals_formed": "C[N]c1cncnn1 + [H]", "bond_dissociation_enthalpy_ev": 4.075}
{"bond": "C-H", "radicals_formed": "CNc1[c]ncnn1 + [H]", "bond_dissociation_enthalpy_ev": 4.441}
{"bond": "C-H", "radicals_formed": "CNc1cn[c]nn1 + [H]", "bond_dissociation_enthalpy_ev": 4.832}

CC(=O)OC(C)CCC(C)(C)C

{"bond": "C-C", "radicals_formed": "[CH3] + CC(CCC(C)(C)C)O[C]=O", "bond_dissociation_enthalpy_ev": 4.055}
{"bond": "C-O", "radicals_formed": "C[C]=O + CC([O])CCC(C)(C)C", "bond_dissociation_enthalpy_ev": 4.388}
{"bond": "C-O", "radicals_formed": "CC([O])=O + C[CH]CCC(C)(C)C", "bond_dissociation_enthalpy_ev": 3.937}
{"bond": "C-C", "radicals_formed": "CC(=O)O[CH]CCC(C)(C)C + [CH3]", "bond_dissociation_enthalpy_ev": 3.908}
{"bond": "C-C", "radicals_formed": "C[CH]OC(C)=O + [CH2]CC(C)(C)C", "bond_dissociation_enthalpy_ev": 3.841}
{"bond": "C-C", "radicals_formed": "[CH2]C(C)OC(C)=O + [CH2]C(C)(C)C", "bond_dissociation_enthalpy_ev": 3.915}
{"bond": "C-C", "radicals_formed": "[CH2]CC(C)OC(C)=O + C[C](C)C", "bond_dissociation_enthalpy_ev": 3.736}
{"bond": "C-C", "radicals_formed": "C[C](C)CCC(C)OC(C)=O + [CH3]", "bond_dissociation_enthalpy_ev": 3.772}
{"bond": "C-H", "radicals_formed": "[CH2]C(=O)OC(C)CCC(C)(C)C + [H]", "bond_dissociation_enthalpy_ev": 4.271}
{"bond": "C-H", "radicals_formed": "C[C](CCC(C)(C)C)OC(C)=O + [H]", "bond_dissociation_enthalpy_ev": 4.324}
{"bond": "C-H", "radicals_formed": "[CH2]C(CCC(C)(C)C)OC(C)=O + [H]", "bond_dissociation_enthalpy_ev": 4.464}
{"bond": "C-H", "radicals_formed": "CC(=O)OC(C)[CH]CC(C)(C)C + [H]", "bond_dissociation_enthalpy_ev": 4.307}
{"bond": "C-H", "radicals_formed": "CC(=O)OC(C)C[CH]C(C)(C)C + [H]", "bond_dissociation_enthalpy_ev": 4.292}
{"bond": "C-H", "radicals_formed": "[CH2]C(C)(C)CCC(C)OC(C)=O + [H]", "bond_dissociation_enthalpy_ev": 4.423}